# Proton affinities (computed, gas phase, 298.15 K, machine-learned potential, ±2 kJ/mol)

## CC(C)(C)CN=CCS(C)(=O)=O

ion formed,atom,proton affinity (kJ/mol)
CC(C)(C)C[NH+]=CCS(C)(=O)=O,N,941

## CC(C)CC=NCBr

ion formed,atom,proton affinity (kJ/mol)
CC(C)CC=[NH+]CBr,N,918

## CC(C)CC=NCC(C)C

ion formed,atom,proton affinity (kJ/mol)
CC(C)CC=[NH+]CC(C)C,N,962